## Effects of one substituent (calculated, isolated molecules, 298.15 K, machine-learned potential, ±0.4 kcal/mol)

### Bond dissociation enthalpy

substituent      molecule             product                      bond dissociation enthalpy (kcal/mol)
dimethylamino    COc1ncccc1N(C)C      COc1nc[c]cc1N(C)C + [H]      113.8
methoxy          COc1cccnc1OC         COc1c[c]cnc1OC + [H]         114.0
cyclopropyl      COc1ncccc1C1CC1      COc1nc[c]cc1C1CC1 + [H]      114.3
acetamido        COc1ncccc1NC(C)=O    COc1nc[c]cc1NC(C)=O + [H]    114.3
methyl           COc1ncccc1C          COc1nc[c]cc1C + [H]          114.3
aminomethyl      COc1ncccc1CN         COc1nc[c]cc1CN + [H]         114.3
vinyl            C=Cc1cccnc1OC        C=Cc1c[c]cnc1OC + [H]        114.4
phenyl           COc1ncccc1-c1ccccc1  COc1nc[c]cc1-c1ccccc1 + [H]  114.4
H                COc1ccccn1           COc1cc[c]cn1 + [H]           114.6
acetyl           COc1ncccc1C(C)=O     COc1nc[c]cc1C(C)=O + [H]     114.7
carbamoyl        COc1ncccc1C(N)=O     COc1nc[c]cc1C(N)=O + [H]     114.8
trifluoromethyl  COc1ncccc1C(F)(F)F   COc1nc[c]cc1C(F)(F)F + [H]   115.2

### Proton affinity

substituent     molecule                         product                              proton affinity (kcal/mol)
cyano           CC(=C=O)CC#N                     CC(=C=[OH+])CC#N                     161.3
4-nitrophenyl   CC(=C=O)Cc1ccc([N+](=O)[O-])cc1  CC(=C=[OH+])Cc1ccc([N+](=O)[O-])cc1  168.7
H               CC(C)=C=O                        CC(C)=C=[OH+]                        170.8
silyl           CC(=C=O)C[SiH3]                  CC(=C=[OH+])C[SiH3]                  172.5
methoxy         COCC(C)=C=O                      COCC(C)=C=[OH+]                      172.7
trimethylsilyl  CC(=C=O)C[Si](C)(C)C             CC(=C=[OH+])C[Si](C)(C)C             177.3